Conformers, computed (gas phase, atoms numbered as in the SMILES, hydrogens last, ±0.004 eV):

O=CCOc1cccc(O)c1

conformer	shape	energy above the lowest (eV)
1	O1-C2-C3-O4 -179°; C2-C3-O4-C5 179°; C3-O4-C5-C6 -178°; C8-C9-O10-H18 0°	0.000
2	O1-C2-C3-O4 165°; C2-C3-O4-C5 -71°; C3-O4-C5-C6 1°; C8-C9-O10-H18 0°	0.003
3	O1-C2-C3-O4 168°; C2-C3-O4-C5 -72°; C3-O4-C5-C6 -180°; C8-C9-O10-H18 -1°	0.005
4	O1-C2-C3-O4 -180°; C2-C3-O4-C5 -179°; C3-O4-C5-C6 -1°; C8-C9-O10-H18 0°	0.006
5	O1-C2-C3-O4 -180°; C2-C3-O4-C5 178°; C3-O4-C5-C6 -179°; C8-C9-O10-H18 -180°	0.029

OC[P@H]CC(F)(F)F

conformer	shape	energy above the lowest (eV)
1	H9-O1-C2-P3 65°; O1-C2-P3-C4 46°; C2-P3-C4-C5 93°; P3-C4-C5-F6 -176°	0.000
2	H9-O1-C2-P3 -89°; O1-C2-P3-C4 39°; C2-P3-C4-C5 73°; P3-C4-C5-F6 176°	0.012
3	H9-O1-C2-P3 65°; O1-C2-P3-C4 48°; C2-P3-C4-C5 -168°; P3-C4-C5-F6 -59°	0.017
4	H9-O1-C2-P3 179°; O1-C2-P3-C4 49°; C2-P3-C4-C5 -174°; P3-C4-C5-F6 180°	0.029
5	H9-O1-C2-P3 -62°; O1-C2-P3-C4 -74°; C2-P3-C4-C5 -78°; P3-C4-C5-F6 -62°	0.033